Calculated geometry (isolated molecules, Å, at the energy minimum):

36
C17H15NO3
C -2.5039 0.7578 -4.5432
C 1.6589 3.4117 1.7146
H 1.8359 4.4849 1.6732
H 0.8473 -0.2835 1.5198
C -0.0279 0.9666 -0.3936
N 0.3773 -0.9642 0.9487
H -2.2822 -2.3235 -3.1262
C 2.2051 -2.3062 4.5710
C -2.6757 -0.6312 -4.3702
C -0.8919 -1.1673 -1.1474
H 2.6211 2.9043 1.7485
H -0.4155 2.6647 -1.6280
C 1.1654 -3.6941 3.2539
H 0.8011 -4.6618 2.9652
H -1.0216 -2.2279 -1.0085
C 1.0717 -2.4755 2.6605
C -1.2641 0.8660 -2.4662
H -2.9184 1.2454 -5.4142
O 0.6779 1.5703 0.6055
H 1.9072 -0.5022 3.4149
C -0.5446 1.6021 -1.4873
C 0.8737 2.9754 0.5042
H -0.0990 3.4712 0.4632
C 0.3703 -2.2609 1.3775
H 1.4136 3.1979 -0.4191
C -1.4360 -0.5272 -2.2909
C 1.7592 -1.5620 3.5329
H 1.1112 3.1873 2.6277
C -2.1533 -1.2585 -3.2667
H -1.6792 2.5566 -3.7398
O -0.1607 -3.1787 0.7766
O 1.8503 -3.6112 4.4152
C -0.1998 -0.4426 -0.2125
H -3.2214 -1.2003 -5.1094
H 2.7610 -2.0738 5.4597
C -1.8131 1.4903 -3.6096
SMILES: CCOc1cc2ccccc2cc1NC(=O)c1ccoc1

23
C8H14O
H -2.1927 0.8201 -0.1884
H 1.1495 -0.8975 3.2054
O -0.3630 0.4316 1.6033
H 0.1807 -0.6418 -1.3037
H 2.0815 -2.4089 2.7392
C -0.0511 -2.4031 2.1445
C 0.4437 0.1875 -0.6381
H -0.2810 2.8959 -2.6541
H -2.3336 2.1136 -1.3784
H -0.9678 -1.9397 2.4760
H 1.3034 2.2042 -2.3003
H 0.0917 1.2490 -3.1568
C -1.7987 1.1973 -1.1299
C -0.2994 1.4539 -1.0379
H 1.2873 -2.1309 0.3806
H -2.0092 0.4659 -1.9140
C 0.7602 -1.5925 1.1542
H 1.5263 0.3192 -0.7484
H -0.1259 2.1988 -0.2589
C 0.2158 -0.2588 0.7884
H -0.0775 -3.4710 1.9959
C 1.2222 -1.7759 2.5827
C 0.2375 1.9833 -2.3615
SMILES: CC(C)CC(=O)C1CC1

30
C11H16O3
H -0.9219 -0.0013 -0.0993
H -1.7407 0.8670 1.2421
H 1.5570 2.4147 -0.7660
H -4.4381 -1.4141 1.1785
H -0.3250 0.8036 2.9293
H 0.5797 -0.7154 3.2526
C 2.0300 -0.5356 1.1289
H -3.8295 0.0811 1.9227
H -0.2692 -1.2893 -3.4737
O -0.7547 -0.8505 1.7837
H -3.1408 -1.4922 2.3908
C 2.6828 0.0292 -0.1201
C 1.6612 0.3181 -1.1853
C 0.1635 -0.0646 2.4806
H 2.7839 -0.8033 1.8762
H -0.2122 2.8628 -2.4301
H 1.5101 -1.7251 -1.8233
H -1.1410 1.0072 -3.7822
C -1.4967 -0.1188 0.8171
C 0.1634 1.8571 -2.3019
C 1.1651 1.6071 -1.3696
C 0.1316 -0.4742 -2.8881
C -3.5549 -0.9156 1.5647
O 1.1683 0.4609 1.6624
C 1.1355 -0.7178 -1.9578
O -2.6361 -0.8238 0.4916
C -0.3587 0.8160 -3.0616
H 3.2207 0.9403 0.1432
H 1.4525 -1.4277 0.8768
H 3.4142 -0.6958 -0.4820
SMILES: COCOCOCCc1ccccc1